Calculated conformers (gas phase, atoms numbered as in the SMILES, hydrogens last, machine-learned potential, ±0.4 kJ/mol):

C[C@H]1COC[C@H]2CC[C@@](F)(S(C)(=O)=O)[C@]21OC(F)(F)F:

conformer	shape	ΔE (kJ/mol)
1	C8-C9-S11-C12 -159°; C9-C15-O16-C17 -102°; C15-O16-C17-F18 53°; C1 on C2 axial; C7 on C6 axial; C9 on C15 equatorial; O16 on C15 axial	0.0
2	C8-C9-S11-C12 -111°; C9-C15-O16-C17 69°; C15-O16-C17-F18 177°; C1 on C2 axial; C7 on C6 axial; C9 on C15 equatorial; O16 on C15 axial	6.2
3	C8-C9-S11-C12 -75°; C9-C15-O16-C17 170°; C15-O16-C17-F18 44°; C1 on C2 equatorial; C7 on C6 equatorial; C9 on C15 axial; O16 on C15 equatorial	7.5
4	C8-C9-S11-C12 -67°; C9-C15-O16-C17 -130°; C15-O16-C17-F18 73°	19.5
5	C8-C9-S11-C12 -66°; C9-C15-O16-C17 -78°; C15-O16-C17-F18 59°; C1 on C2 equatorial; C7 on C6 equatorial; C9 on C15 axial; O16 on C15 equatorial	22.0

C[C@H]1COC[C@@H]2CCCC[C@@]21N(C)C:

conformer	shape	ΔE (kJ/mol)
1	C10-C11-N12-C13 156°; C1 on C2 axial; C7 on C6 equatorial; C10 on C11 axial; N12 on C11 equatorial; C5 on C6 axial; N12 on C11 axial; C2 on C11 equatorial	0.0
2	C10-C11-N12-C13 82°; C1 on C2 equatorial; C7 on C6 axial; C10 on C11 equatorial; N12 on C11 axial; C5 on C6 equatorial; N12 on C11 equatorial; C2 on C11 axial	2.3
3	C10-C11-N12-C13 -45°; C1 on C2 axial; C7 on C6 equatorial; C10 on C11 axial; N12 on C11 equatorial; C5 on C6 axial; N12 on C11 axial; C2 on C11 equatorial	10.7

C[C@H]1COCCC[C@H](C[C@H](O)c2nc(F)ns2)[C@@H]1O:

conformer	shape	ΔE (kJ/mol)
1	C7-C8-C9-C10 -58°; C8-C9-C10-O11 -68°; C9-C10-O11-H36 65°; C9-C10-C12-N13 -56°; C8-C18-O19-H38 -80°; hydrogen bond O11-H···O19 1.79 Å; hydrogen bond O19-H···O4 1.95 Å	0.0
2	C7-C8-C9-C10 -56°; C8-C9-C10-O11 -59°; C9-C10-O11-H36 57°; C9-C10-C12-N13 -59°; C8-C18-O19-H38 176°; hydrogen bond O11-H···O19 1.86 Å	15.2
3	C7-C8-C9-C10 -168°; C8-C9-C10-O11 76°; C9-C10-O11-H36 -16°; C9-C10-C12-N13 -44°; C8-C18-O19-H38 -79°; hydrogen bond O11-H···O19 1.91 Å; hydrogen bond O19-H···O4 1.97 Å	16.9
4	C7-C8-C9-C10 159°; C8-C9-C10-O11 67°; C9-C10-O11-H36 152°; C9-C10-C12-N13 -61°; C8-C18-O19-H38 -66°	32.5
5	C7-C8-C9-C10 81°; C8-C9-C10-O11 -60°; C9-C10-O11-H36 -108°; C9-C10-C12-N13 109°; C8-C18-O19-H38 -61°; hydrogen bond O11-H···N13 2.10 Å	32.9

C[C@H]1COCO[C@H]1Cc1cccc2cnnnc12:

conformer	shape	ΔE (kJ/mol)
1	O6-C7-C8-C9 -65°; C7-C8-C9-C10 99°; C1 on C2 axial; C8 on C7 equatorial	0.0
2	O6-C7-C8-C9 179°; C7-C8-C9-C10 -113°; C1 on C2 axial; C8 on C7 equatorial	4.1
3	O6-C7-C8-C9 -61°; C7-C8-C9-C10 -76°; C1 on C2 axial; C8 on C7 equatorial	10.8
4	O6-C7-C8-C9 59°; C7-C8-C9-C10 -66°; C1 on C2 axial; C8 on C7 equatorial	11.5
5	O6-C7-C8-C9 -66°; C7-C8-C9-C10 98°	21.9

C[C@H]1COc2c(C=O)cnc(CCO)c21:

conformer	shape	ΔE (kJ/mol)
1	C5-C6-C7-O8 179°; N10-C11-C12-C13 -34°; C11-C12-C13-O14 71°; C12-C13-O14-H28 -56°; hydrogen bond O14-H···N10 2.03 Å	0.0
2	C5-C6-C7-O8 180°; N10-C11-C12-C13 63°; C11-C12-C13-O14 68°; C12-C13-O14-H28 -169°	7.3

C[C@H]1COc2c(F)ncc(OCc3ccccc3N(C)C)c21:

conformer	shape	ΔE (kJ/mol)
1	C9-C10-O11-C12 5°; C10-O11-C12-C13 71°; O11-C12-C13-C14 44°; C17-C18-N19-C20 108°	0.0
2	C9-C10-O11-C12 6°; C10-O11-C12-C13 71°; O11-C12-C13-C14 43°; C17-C18-N19-C20 109°	1.2
3	C9-C10-O11-C12 -2°; C10-O11-C12-C13 -177°; O11-C12-C13-C14 -84°; C17-C18-N19-C20 -19°	3.3
4	C9-C10-O11-C12 -2°; C10-O11-C12-C13 -176°; O11-C12-C13-C14 -84°; C17-C18-N19-C20 -19°	4.4
5	C9-C10-O11-C12 -1°; C10-O11-C12-C13 -180°; O11-C12-C13-C14 31°; C17-C18-N19-C20 109°	6.3